Calculated geometry (isolated molecules, Å, at the energy minimum)

32
C9H19NO2Si
H -1.324 1.377 -0.352
H -3.090 -2.140 -0.047
H -0.264 -0.326 -2.651
H 1.956 4.010 0.679
O -0.859 -0.858 1.785
H 1.547 -2.517 -1.460
H 1.017 -3.452 -0.052
C 0.564 0.566 0.483
C 1.138 1.121 1.800
H 0.400 -3.846 -1.653
C 1.011 2.626 1.685
O 2.064 3.068 0.823
H 2.097 1.014 -0.761
C -0.324 1.716 -0.080
H -1.984 -0.276 -2.232
H -0.513 3.790 0.623
C -2.236 -2.802 -0.198
H 2.210 -0.473 -0.132
C -0.346 2.785 1.014
H 0.145 2.095 -0.987
H 2.168 0.805 1.961
H -1.344 -1.640 -3.143
C 0.697 -3.021 -1.002
H 0.525 0.767 2.630
N 1.553 0.190 -0.529
H -2.517 -3.557 -0.934
Si -0.740 -1.850 -0.767
H -2.038 -3.302 0.750
C -0.346 -0.647 0.699
H -1.128 2.573 1.745
C -1.118 -0.929 -2.346
H 1.079 3.135 2.649

Structure: C[Si](C)(C)C(=O)[C@@]1(N)CC[C@H](O)C1

39
C10H21NO4S2Si
O -3.480 -1.007 -2.387
H -0.515 -0.920 -3.702
O -1.936 -2.868 -3.001
H 0.387 4.174 1.387
S -2.181 -1.601 -2.386
Si 0.158 2.137 0.017
O -0.317 0.046 2.084
H 0.436 3.833 -1.754
H 1.914 2.880 -1.557
H 1.977 -3.352 1.613
C 0.335 -2.038 0.799
H -0.335 -0.434 2.922
C 0.826 2.830 -1.575
O 1.843 0.074 -0.657
N -1.152 -0.492 -3.046
C 1.801 -2.410 1.097
H -0.245 -3.340 -0.809
H 0.444 -1.806 -1.320
C 0.636 -0.583 1.272
H 2.842 -0.533 1.774
H -1.689 -0.680 -0.317
H -2.111 3.060 -0.082
H -1.677 0.265 -3.460
H 1.821 3.163 1.543
H 0.538 2.195 -2.414
H 0.339 2.732 2.409
S 1.756 -1.501 3.695
H -0.323 -2.480 1.552
H -2.060 1.520 -0.927
H 1.906 -0.252 4.153
C -1.704 2.047 -0.041
C -1.621 -1.693 -0.713
H -2.365 -2.306 -0.202
H 2.421 -2.349 0.206
C -0.219 -2.272 -0.590
C 0.979 0.387 0.150
H -2.106 1.555 0.843
C 0.732 3.143 1.480
C 1.946 -1.125 1.940

Structure: C[Si](C)(C)C(=O)[C@@]1(O)[C@@H](CCS(N)(=O)=O)C[C@@H]1S

39
C10H21NO4S2Si
C 1.553 -1.908 -1.198
H 2.570 -1.488 2.635
H -1.271 -1.442 0.046
H -0.712 1.117 3.594
H 2.295 1.948 3.547
H -4.843 1.674 -1.217
H 3.009 -2.958 0.345
S 3.245 -2.025 -0.584
H -0.769 -1.438 -2.202
O 1.748 1.097 -0.520
H -1.245 1.359 -0.461
C -0.008 -0.682 -1.997
H 1.361 -1.783 -3.435
Si 1.081 0.393 2.059
H 1.108 -2.901 -1.228
H -1.382 0.165 2.265
C 1.550 -1.202 2.898
C -0.651 0.931 2.520
H -1.849 2.293 -1.837
H 0.877 -2.008 2.611
S -3.073 0.363 -1.493
H 0.339 1.390 -2.402
H -0.925 1.860 2.015
O -2.873 -0.825 -0.707
O -0.365 -1.565 0.362
C 1.175 0.237 0.133
C 1.353 -1.175 -2.534
H 3.307 1.451 2.186
N -4.093 1.323 -0.639
C 2.296 1.740 2.476
H -4.421 0.861 0.197
H 2.048 -0.342 -2.633
C -0.499 0.695 -2.410
C -1.568 1.296 -1.501
O -3.550 0.270 -2.835
C 0.509 -0.953 -0.555
H 2.053 2.661 1.946
H 1.507 -1.080 3.982
H -0.886 0.647 -3.428

Structure: C[Si](C)(C)C(=O)[C@@]1(O)[C@@H](CCS(N)(=O)=O)C[C@H]1S

40
C12H24N2OSi
H -0.364 -0.104 3.979
C -2.032 -2.951 -1.343
C -0.341 0.348 0.685
H -0.775 0.449 -3.061
C 0.445 0.499 2.012
C 2.549 1.750 1.224
H -1.777 -1.096 2.469
C -0.203 -1.066 0.108
H 3.297 2.426 1.642
H -2.300 -3.460 -2.270
O 0.176 -2.001 0.799
H -0.798 1.371 -1.001
C 1.322 1.737 2.136
H -2.352 0.197 -2.292
H 1.071 -0.387 2.126
Si -0.761 -1.625 -1.662
H 1.504 -1.580 -2.680
H 1.143 1.677 -1.958
N -0.074 1.382 -0.298
H 1.659 1.781 3.175
H -1.635 -3.689 -0.647
H -0.872 1.491 3.420
H -2.510 -0.124 0.491
N -1.868 -0.087 2.500
C -0.654 0.468 3.100
H -1.877 -0.775 -3.677
H 1.887 3.213 -0.202
C -1.825 0.423 1.143
H 3.193 2.182 -0.779
H 1.217 -3.083 -1.797
H 0.503 -2.843 -3.396
C -1.505 -0.305 -2.763
H 3.002 0.753 1.220
H 1.622 0.289 -0.987
H 0.723 2.635 1.962
H -2.945 -2.536 -0.915
C 2.262 2.187 -0.207
H -2.113 1.477 1.136
C 0.761 -2.347 -2.459
C 1.244 1.321 -0.931

Structure: C[Si](C)(C)C(=O)[C@@]12CNC[C@@H]1CCCCN2